Electron affinities of radicals (computed, gas phase, 298.15 K, ±0.5 kcal/mol)

{"radical": "CC(C)(C)[C](O)C(=O)OCF", "anion": "CC(C)(C)[C-](O)C(=O)OCF", "electron_affinity_kcal_per_mol": 36.6}
{"radical": "CC(C)(C)C([O])C(=O)OCF", "anion": "CC(C)(C)C([O-])C(=O)OCF", "electron_affinity_kcal_per_mol": 63.9}
{"radical": "N#Cc1cccc(C(=O)[N]CCl)c1", "anion": "N#Cc1cccc(C(=O)[N-]CCl)c1", "electron_affinity_kcal_per_mol": 89.3}
{"radical": "[CH2]C(=O)c1csc(C(F)(F)F)n1", "anion": "[CH2-]C(=O)c1csc(C(F)(F)F)n1", "electron_affinity_kcal_per_mol": 55.0}
{"radical": "C=CCSC[N]C(C)=O", "anion": "C=CCSC[N-]C(C)=O", "electron_affinity_kcal_per_mol": 68.3}
{"radical": "[CH2]C(=O)NCSCC=C", "anion": "C=CCSCNC([CH2-])=O", "electron_affinity_kcal_per_mol": 44.2}
{"radical": "O=C(O)[C](NCO)OC(F)(F)F", "anion": "O=C(O)[C-](NCO)OC(F)(F)F", "electron_affinity_kcal_per_mol": 44.0}
{"radical": "[CH2]C(=O)C1=CC(CC(=O)O)C1", "anion": "[CH2-]C(=O)C1=CC(CC(=O)O)C1", "electron_affinity_kcal_per_mol": 48.4}
{"radical": "CC(=O)C1=CC([CH]C(=O)O)C1", "anion": "CC(=O)C1=CC([CH-]C(=O)O)C1", "electron_affinity_kcal_per_mol": 47.1}
{"radical": "CC(=O)C1=CC(CC([O])=O)C1", "anion": "CC(=O)C1=CC(CC(=O)[O-])C1", "electron_affinity_kcal_per_mol": 85.0}